Tautomeric equilibria (calculated, isolated molecules, 298.15 K, ±0.016 eV)

tautomer A: tautomer B, ΔH (A to B) (eV), ΔG (A to B) (eV), B at equilibrium (%)
COC(=O)C(N)CN: COC(O)=C(N)CN, 1.005, 1.007, <1
COC(=O)C(N)CN: COC(O)C(N)=CN, 0.850, 0.846, <1
COC(=O)C(N)CN: COC(O)C(N)C=N, 0.862, 0.877, <1
COC(=O)C(N)CN: COC(O)C(=N)CN, 0.782, 0.795, <1
CC(=CCC(=O)O)CO: CC(=CC=C(O)O)CO, 0.929, 0.854, <1
CCc1cnccc1O: CCC1C=NC=CC1=O, 0.884, 0.866, <1
CCc1cnccc1O: CCc1c[nH]ccc1=O, 0.079, 0.077, 5
CSC1=NNCC1: CSC1=CCNN1, 0.666, 0.646, <1